Reaction energies (computed, gas phase, 298.15 K, ±0.6 kcal/mol)

{"reaction": "O=CC1CCC(CCl)CC1 + C#N (hydrogen cyanide) ⇌ N#CC(O)C1CCC(CCl)CC1", "type": "addition of hydrogen cyanide to the carbonyl group", "reaction_enthalpy_kcal_per_mol": -14.0, "gibbs_energy_of_reaction_kcal_per_mol": -2.7}
{"reaction": "O=CC1CCC(CCl)CC1 + O (water) ⇌ O=CC1CCC(CO)CC1 + Cl (hydrogen chloride)", "type": "exchange of chlorine for hydroxyl", "reaction_enthalpy_kcal_per_mol": 6.6, "gibbs_energy_of_reaction_kcal_per_mol": 6.9}
{"reaction": "O=CC1CCC(CCl)CC1 + O (water) ⇌ OC(O)C1CCC(CCl)CC1", "type": "hydration of the carbonyl group", "reaction_enthalpy_kcal_per_mol": -7.3, "gibbs_energy_of_reaction_kcal_per_mol": 4.3}
{"reaction": "O=CC1CCC(CCl)CC1 + [H][H] (hydrogen) ⇌ OCC1CCC(CCl)CC1", "type": "hydrogenation of the C=O bond", "reaction_enthalpy_kcal_per_mol": -17.1, "gibbs_energy_of_reaction_kcal_per_mol": -8.3}
{"reaction": "O=CC1CCC(CCl)CC1 + CO (methanol) ⇌ COC(O)C1CCC(CCl)CC1", "type": "addition of methanol to the carbonyl group", "reaction_enthalpy_kcal_per_mol": -9.2, "gibbs_energy_of_reaction_kcal_per_mol": 3.9}
{"reaction": "O=CC1CCC(CCl)CC1 + C (methane) ⇌ CC1CCC(C=O)CC1 + CCl (chloromethane)", "type": "exchange of groups with methane", "reaction_enthalpy_kcal_per_mol": 4.5, "gibbs_energy_of_reaction_kcal_per_mol": 3.2}
{"reaction": "O=CC1CCC(CCl)CC1 + NO (hydroxylamine) ⇌ ON=CC1CCC(CCl)CC1 + O (water)", "type": "oxime formation", "reaction_enthalpy_kcal_per_mol": -13.0, "gibbs_energy_of_reaction_kcal_per_mol": -11.7}
{"reaction": "O=CC1CCC(CCl)CC1 + C (methane) ⇌ C=O (formaldehyde) + CC1CCC(CCl)CC1", "type": "exchange of groups with methane", "reaction_enthalpy_kcal_per_mol": 9.9, "gibbs_energy_of_reaction_kcal_per_mol": 8.9}
{"reaction": "O=CC1CCCCC1 (formylcyclohexane) + C#N (hydrogen cyanide) ⇌ N#CC(O)C1CCCCC1", "type": "addition of hydrogen cyanide to the carbonyl group", "reaction_enthalpy_kcal_per_mol": -14.0, "gibbs_energy_of_reaction_kcal_per_mol": -2.8}
{"reaction": "O=CC1CCCCC1 (formylcyclohexane) + ClCl (chlorine) ⇌ O=CC1CCCCC1Cl + Cl (hydrogen chloride)", "type": "chlorination of a saturated carbon", "reaction_enthalpy_kcal_per_mol": -31.0, "gibbs_energy_of_reaction_kcal_per_mol": -30.1}
{"reaction": "O=CC1CCCCC1 (formylcyclohexane) + CN (methylamine) ⇌ CN=CC1CCCCC1 + O (water)", "type": "imine formation with methylamine", "reaction_enthalpy_kcal_per_mol": -4.8, "gibbs_energy_of_reaction_kcal_per_mol": -3.6}
{"reaction": "O=CC1CCCCC1 (formylcyclohexane) + OO (hydrogen peroxide) ⇌ O=C(O)C1CCCCC1 (carboxycyclohexane) + O (water)", "type": "oxidation of the C(=O)-H group with hydrogen peroxide", "reaction_enthalpy_kcal_per_mol": -88.5, "gibbs_energy_of_reaction_kcal_per_mol": -87.0}
{"reaction": "O=CC1CCCCC1 (formylcyclohexane) + NO (hydroxylamine) ⇌ ON=CC1CCCCC1 + O (water)", "type": "oxime formation", "reaction_enthalpy_kcal_per_mol": -13.0, "gibbs_energy_of_reaction_kcal_per_mol": -11.7}
{"reaction": "O=CC1CCCCC1 (formylcyclohexane) + O (water) ⇌ OC(O)C1CCCCC1", "type": "hydration of the carbonyl group", "reaction_enthalpy_kcal_per_mol": -7.1, "gibbs_energy_of_reaction_kcal_per_mol": 4.5}
{"reaction": "O=CC1CCCCC1 (formylcyclohexane) + C (methane) ⇌ C=O (formaldehyde) + CC1CCCCC1 (methylcyclohexane)", "type": "exchange of groups with methane", "reaction_enthalpy_kcal_per_mol": 10.2, "gibbs_energy_of_reaction_kcal_per_mol": 9.3}
{"reaction": "O=CC1CCCCC1 (formylcyclohexane) + ClCl (chlorine) ⇌ O=CC1CCCC(Cl)C1 + Cl (hydrogen chloride)", "type": "chlorination of a saturated carbon", "reaction_enthalpy_kcal_per_mol": -32.1, "gibbs_energy_of_reaction_kcal_per_mol": -31.4}
{"reaction": "O=[N+]([O-])C1CCC(Br)CC1 + 3 [H][H] (hydrogen) ⇌ NC1CCC(Br)CC1 + 2 O (water)", "type": "reduction of the nitro group with hydrogen", "reaction_enthalpy_kcal_per_mol": -103.6, "gibbs_energy_of_reaction_kcal_per_mol": -100.1}
{"reaction": "O=[N+]([O-])C1CCC(Br)CC1 + ClCl (chlorine) ⇌ O=[N+]([O-])C1(Cl)CCC(Br)CC1 + Cl (hydrogen chloride)", "type": "chlorination of a saturated carbon", "reaction_enthalpy_kcal_per_mol": -27.7, "gibbs_energy_of_reaction_kcal_per_mol": -26.3}
{"reaction": "O=[N+]([O-])C1CCC(Br)CC1 + N (ammonia) ⇌ NC1CCC([N+](=O)[O-])CC1 + Br (hydrogen bromide)", "type": "exchange of bromine for amino", "reaction_enthalpy_kcal_per_mol": 4.4, "gibbs_energy_of_reaction_kcal_per_mol": 5.0}
{"reaction": "O=[N+]([O-])C1CCC(Br)CC1 ⇌ O=[N+]([O-])C1CC=CCC1 + Br (hydrogen bromide)", "type": "loss of hydrogen bromide", "reaction_enthalpy_kcal_per_mol": 17.5, "gibbs_energy_of_reaction_kcal_per_mol": 6.5}
{"reaction": "O=[N+]([O-])C1CCC(Br)CC1 + Cl (hydrogen chloride) ⇌ O=[N+]([O-])C1CCC(Cl)CC1 + Br (hydrogen bromide)", "type": "exchange of bromine for chlorine", "reaction_enthalpy_kcal_per_mol": 1.8, "gibbs_energy_of_reaction_kcal_per_mol": 1.8}
{"reaction": "O=[N+]([O-])C1CCC(Br)CC1 + ClCl (chlorine) ⇌ O=[N+]([O-])C1CCC(Cl)(Br)CC1 + Cl (hydrogen chloride)", "type": "chlorination of a saturated carbon", "reaction_enthalpy_kcal_per_mol": -27.8, "gibbs_energy_of_reaction_kcal_per_mol": -26.7}
{"reaction": "O=[N+]([O-])C1CCC(C2CO2)CC1 + ClCl (chlorine) ⇌ O=[N+]([O-])C1CCC(C2CO2)C(Cl)C1 + Cl (hydrogen chloride)", "type": "chlorination of a saturated carbon", "reaction_enthalpy_kcal_per_mol": -28.6, "gibbs_energy_of_reaction_kcal_per_mol": -27.9}
{"reaction": "O=[N+]([O-])C1CCC(C2CO2)CC1 + ClCl (chlorine) ⇌ O=[N+]([O-])C1CCC(C2OC2Cl)CC1 + Cl (hydrogen chloride)", "type": "chlorination of a saturated carbon", "reaction_enthalpy_kcal_per_mol": -30.7, "gibbs_energy_of_reaction_kcal_per_mol": -29.9}
{"reaction": "O=[N+]([O-])C1CCC(C2CO2)CC1 + O (water) ⇌ O=[N+]([O-])C1CCC(C(O)CO)CC1", "type": "opening of the epoxide with water", "reaction_enthalpy_kcal_per_mol": -21.5, "gibbs_energy_of_reaction_kcal_per_mol": -10.8}
{"reaction": "O=[N+]([O-])C1CCC(C2CO2)CC1 + 3 [H][H] (hydrogen) ⇌ NC1CCC(C2CO2)CC1 + 2 O (water)", "type": "reduction of the nitro group with hydrogen", "reaction_enthalpy_kcal_per_mol": -102.7, "gibbs_energy_of_reaction_kcal_per_mol": -99.3}